# Electron affinities of radicals (computed, gas phase, 298.15 K, machine-learned potential, ±0.5 kcal/mol)

radical: anion | electron affinity (kcal/mol)
CC(=O)COC(=O)[C](N)N: CC(=O)COC(=O)[C-](N)N | 25.4
CC(=O)COC(=O)[C](N)O: CC(=O)COC(=O)[C-](N)O | 28.9
CC(=O)COC(=O)[C](N)CN: CC(=O)COC(=O)[C-](N)CN | 32.9
CC(=O)COC(=O)C(N)C[NH]: CC(=O)COC(=O)C(N)C[NH-] | 33.4
CC(=O)COC(=O)[C](N)F: CC(=O)COC(=O)[C-](N)F | 36.3
CC(=O)COC(=O)[C](N)CO: CC(=O)COC(=O)[C-](N)CO | 38.8
CC(=O)COC(=O)[C](N)S: CC(=O)COC(=O)[C-](N)S | 39.2
[CH2]C(=O)NC(N)C(=O)OCC(C)=O: [CH2-]C(=O)NC(N)C(=O)OCC(C)=O | 41.0
CC(=O)COC(=O)[C](N)NC(C)=O: CC(=O)COC(=O)[C-](N)NC(C)=O | 41.3
CC(=O)COC(=O)C([NH])CN: CC(=O)COC(=O)C([NH-])CN | 41.4
CC(=O)COC(=O)C([NH])CO: CC(=O)COC(=O)C([NH-])CO | 43.3
CC(=O)COC(=O)C([NH])N: CC(=O)COC(=O)C([NH-])N | 45.1
CC(=O)COC(=O)C([NH])O: CC(=O)COC(=O)C([NH-])O | 48.1
CC(=O)COC(=O)C([NH])NC(C)=O: CC(=O)COC(=O)C([NH-])NC(C)=O | 48.9
CC(=O)[CH]OC(=O)C(N)F: CC(=O)[CH-]OC(=O)C(N)F | 50.3
CC(=O)[CH]OC(=O)C(N)S: CC(=O)[CH-]OC(=O)C(N)S | 50.5
CC(=O)[CH]OC(=O)C(N)N: CC(=O)[CH-]OC(=O)C(N)N | 50.8
CC(=O)[CH]OC(=O)C(N)CN: CC(=O)[CH-]OC(=O)C(N)CN | 53.4
CC(=O)[CH]OC(=O)C(N)[N+](=O)[O-]: CC(=O)[CH-]OC(=O)C(N)[N+](=O)[O-] | 54.9
CC(=O)[CH]OC(=O)C(N)NC(C)=O: CC(=O)[CH-]OC(=O)C(N)NC(C)=O | 55.2
[CH2]C(=O)COC(=O)C(N)N: [CH2-]C(=O)COC(=O)C(N)N | 55.2
CC(=O)[CH]OC(=O)C(N)O: CC(=O)[CH-]OC(=O)C(N)O | 55.7
[CH2]C(=O)COC(=O)C(N)F: [CH2-]C(=O)COC(=O)C(N)F | 56.5
[CH2]C(=O)COC(=O)C(N)CN: [CH2-]C(=O)COC(=O)C(N)CN | 58.0
[CH2]C(=O)COC(=O)C(N)NC(C)=O: [CH2-]C(=O)COC(=O)C(N)NC(C)=O | 58.6
CC(=O)[CH]OC(=O)C(N)CO: CC(=O)[CH-]OC(=O)C(N)CO | 58.7
[CH2]C(=O)COC(=O)C(N)O: [CH2-]C(=O)COC(=O)C(N)O | 61.5
[CH2]C(=O)COC(=O)C(N)CO: [CH2-]C(=O)COC(=O)C(N)CO | 61.6
CC(=O)COC(=O)C(N)C[O]: CC(=O)COC(=O)C(N)C[O-] | 63.3
CC(=O)COC(=O)C(N)[S]: CC(=O)COC(=O)C(N)[S-] | 67.6
CC(=O)COC(=O)C(N)[O]: CC(=O)COC(=O)C(N)[O-] | 70.1
CC(=O)COC(=O)C(N)[N]C(C)=O: CC(=O)COC(=O)C(N)[N-]C(C)=O | 77.1